**Electron affinities of radicals (computed, gas phase, 298.15 K, ±0.6 kcal/mol)**

| radical | anion | electron affinity (kcal/mol) |
| --- | --- | --- |
| CC(C1CC[N]C1)C1Cc2ccnnc2C1 | CC(C1CC[N-]C1)C1Cc2ccnnc2C1 | 23.2 |
| CC(C1CCCCCS1)N([O])C1CSCSC1 | CC(C1CCCCCS1)N([O-])C1CSCSC1 | 29.6 |
| CC(C1CCCCC1)C1(NC(=O)c2ccccc2)C[N]1 | CC(C1CCCCC1)C1(NC(=O)c2ccccc2)C[N-]1 | 37.6 |
| CC(C1CCCC2=C(C=C[N]2)C1)n1cncn1 | CC(C1CCCc2[n-]ccc2C1)n1cncn1 | 54.3 |
| CC(C1CCCCC1)C1([N]C(=O)c2ccccc2)CN1 | CC(C1CCCCC1)C1([N-]C(=O)c2ccccc2)CN1 | 70.3 |